# Computed reaction enthalpies from bond strengths (gas phase, 298.15 K, bond dissociation enthalpies in kJ/mol, machine-learned potential, ±2 kJ/mol)

Fc1cccc(OCC2CC2)c1 + CCl (chloromethane) -> CF (fluoromethane) + Clc1cccc(OCC2CC2)c1; broken F-C in Fc1cccc(OCC2CC2)c1 529.2, C-Cl in CCl (chloromethane) 349.7; formed F-C in CF (fluoromethane) 461.5, C-Cl in Clc1cccc(OCC2CC2)c1 405.2; ΔH 878.9 - 866.7 = 12.2 kJ/mol